Computed forces (±0.2 kcal/mol/Å), one bond to hydrogen stretched or pressed. Atoms in the order of the SMILES, hydrogens last

molecule                            bond     relaxed length (Å)  length (Å)  force on H, away from its neighbour (kcal/mol/Å)  energy above the relaxed shape (kcal/mol)
COCOCCl                             C1–H7    1.085               0.997       89.6                                              3.6
CC#CCO[SiH2]CF                      C4–H13   1.094               1.314       -86.5                                             11.8
NC/C(CBr)=N/O                       C2–H11   1.091               1.004       84.9                                              3.4
CN(C)[C@@H]1C(=O)NC(=O)[C@@H]1CC#N  C10–H22  1.094               0.962       145.0                                             8.4
Fc1ccc(C2COOC2)cc1                  C4–H14   1.082               1.407       -109.4                                            23.9
CN(C)CO[SiH2]c1ccc(N)cc1            C1–H14   1.090               1.307       -91.1                                             12.2